**Bond strengths, calculated (isolated molecules, 298.15 K, machine-learned potential, ±1.9 kJ/mol)**

C#Cc1coc(Cl)n1

bond: radicals formed | bond dissociation enthalpy (kJ/mol)
- C-C: [C]#C + Clc1n[c]co1 | 606.1
- C-H: [C]#Cc1coc(Cl)n1 + hydrogen atom, [H] | 549.5
- C-H: C#Cc1[c]oc(Cl)n1 + hydrogen atom, [H] | 512.5
- C-Cl: C#Cc1co[c]n1 + chlorine atom, [Cl] | 415.8

NCC1CC(=O)N(Cl)C1

- N-H: [NH]CC1CC(=O)N(Cl)C1 + hydrogen atom, [H] | 417.0
- C-H: NC[C]1CC(=O)N(Cl)C1 + hydrogen atom, [H] | 408.2
- C-H: NCC1[CH]C(=O)N(Cl)C1 + hydrogen atom, [H] | 399.3
- C-H: NCC1[CH]N(Cl)C(=O)C1 + hydrogen atom, [H] | 396.7
- C-H: N[CH]C1CC(=O)N(Cl)C1 + hydrogen atom, [H] | 385.6
- C-N: amino radical, [NH2] + [CH2]C1CC(=O)N(Cl)C1 | 361.7
- C-C: [CH2]N + O=C1C[CH]CN1Cl | 343.1
- Cl-N: NCC1C[N]C(=O)C1 + chlorine atom, [Cl] | 267.7

CCC1CCC(N)C1

- C-H: [CH2]CC1CCC(N)C1 + hydrogen atom, [H] | 423.4
- N-H: CCC1CCC([NH])C1 + hydrogen atom, [H] | 420.9
- C-H: C[CH]C1CCC(N)C1 + hydrogen atom, [H] | 413.0
- C-H: CCC1[CH]C(N)CC1 + hydrogen atom, [H] | 406.9
- C-H: CCC1C[CH]C(N)C1 + hydrogen atom, [H] | 405.6
- C-H: CCC1[CH]CC(N)C1 + hydrogen atom, [H] | 404.9
- C-H: CC[C]1CCC(N)C1 + hydrogen atom, [H] | 397.6
- C-H: CCC1CC[C](N)C1 + hydrogen atom, [H] | 376.6
- C-C: methyl radical, [CH3] + [CH2]C1CCC(N)C1 | 373.4
- C-C: ethyl radical, [CH2]C + NC1C[CH]CC1 | 357.0
- C-N: CCC1C[CH]CC1 + amino radical, [NH2] | 349.1

CSCC#CCCN

- C-C: [C]#CCSC + [CH2]CN | 528.4
- C-C: [CH2]SC + [C]#CCCN | 486.0
- N-H: CSCC#CCC[NH] + hydrogen atom, [H] | 421.6
- C-H: [CH2]SCC#CCCN + hydrogen atom, [H] | 395.2
- C-H: CSCC#CC[CH]N + hydrogen atom, [H] | 386.6
- C-H: CSCC#C[CH]CN + hydrogen atom, [H] | 375.8
- C-N: [CH2]CC#CCSC + amino radical, [NH2] | 367.5
- C-H: CS[CH]C#CCCN + hydrogen atom, [H] | 346.1
- C-S: methyl radical, [CH3] + NCCC#CC[S] | 315.3
- C-C: [CH2]C#CCSC + [CH2]N | 302.2
- C-S: C[S] + [CH2]C#CCCN | 256.5